One bond to hydrogen stretched or pressed, calculated positions (Å) and forces (eV/Å, ±0.009). Atoms in the order of the SMILES, hydrogens last

| molecule | bond | relaxed length (Å) | length (Å) | force on H, away from its neighbour (eV/Å) | energy above the relaxed shape (eV) |
| --- | --- | --- | --- | --- | --- |
| C=C[C@@H](S/C=C/CN)P(C)C | C10–H23 | 1.09 | 1.30 | -3.96 | 0.53 |
| CCC(=O)O/N=C/Br | C1–H9 | 1.08 | 1.00 | 3.81 | 0.15 |
| CS(=O)(=O)CSSCO | C8–H15 | 1.09 | 1.30 | -3.81 | 0.51 |
| C/C=N/Cc1ccco1 | C8–H18 | 1.07 | 1.28 | -4.42 | 0.58 |
| C/C(O)=C/B(O)O | C1–H10 | 1.09 | 1.20 | -2.70 | 0.16 |
| NC[C@@H](O)[C@H](O)C(N)=O | N8–H19 | 1.01 | 0.89 | 8.47 | 0.45 |
| COC(=O)/C=C/C(=O)CC(C)C | C12–H24 | 1.09 | 1.00 | 3.70 | 0.15 |
| COc1ccc(-c2ccncn2)cc1 | C13–H23 | 1.08 | 1.41 | -4.87 | 1.06 |

## C=C[C@@H](S/C=C/CN)P(C)C

Positions:
C1 2.41 1.18 -0.67
C2 1.19 1.70 -0.55
C3 -0.07 0.92 -0.75
S4 -1.06 0.90 0.78
C5 -0.03 -0.08 1.79
C6 -0.50 -0.94 2.70
C7 0.37 -1.72 3.64
N8 0.26 -3.17 3.52
P9 -1.14 1.68 -2.08
C10 -0.01 1.42 -3.50
C11 -2.28 0.27 -2.36
H12 2.55 0.14 -0.93
H13 3.29 1.78 -0.52
H14 1.06 2.74 -0.29
H15 0.16 -0.12 -1.03
H16 1.04 0.10 1.70
H17 -1.58 -1.11 2.77
H18 0.14 -1.46 4.67
H19 1.41 -1.44 3.47
H20 0.40 -3.44 2.55
H21 -0.68 -3.47 3.76
H22 0.84 2.10 -3.43
H23 -0.66 1.68 -4.60
H24 0.37 0.40 -3.54
H25 -1.74 -0.66 -2.53
H26 -2.94 0.16 -1.50
H27 -2.90 0.49 -3.23

Forces:
C1 0.01 0.02 -0.01
C2 0.00 0.01 0.00
C3 0.04 -0.04 -0.03
S4 -0.02 0.00 0.00
C5 0.01 -0.02 0.03
C6 -0.03 0.03 -0.03
C7 0.00 -0.01 0.00
N8 -0.01 0.01 0.01
P9 -0.13 0.05 -0.12
C10 -1.75 0.71 -2.86
C11 -0.02 0.01 0.00
H12 0.00 -0.01 0.00
H13 -0.01 0.00 0.00
H14 0.00 0.00 0.00
H15 0.01 0.00 0.01
H16 0.00 0.00 0.00
H17 0.01 0.00 0.00
H18 0.00 0.00 0.01
H19 0.01 0.00 0.00
H20 0.00 0.00 -0.01
H21 0.01 0.00 0.00
H22 -0.07 0.06 -0.17
H23 1.99 -0.80 3.33
H24 -0.09 0.00 -0.17
H25 0.00 0.00 0.00
H26 0.01 0.00 0.00
H27 0.01 0.00 0.00

## CCC(=O)O/N=C/Br

Positions:
C1 -2.28 -0.74 0.15
C2 -0.93 -0.04 0.17
C3 0.14 -0.92 -0.40
O4 -0.01 -2.02 -0.82
O5 1.43 -0.42 -0.45
N6 1.55 0.89 0.06
C7 2.76 1.25 -0.04
Br8 3.24 2.95 0.57
H9 -2.54 -0.99 -0.78
H10 -2.25 -1.65 0.74
H11 -3.04 -0.08 0.56
H12 -0.64 0.25 1.18
H13 -0.95 0.89 -0.40
H14 3.55 0.64 -0.45

Forces:
C1 0.91 0.88 3.35
C2 0.01 0.05 0.06
C3 0.00 0.03 0.03
O4 0.00 -0.03 -0.02
O5 0.00 -0.01 0.00
N6 -0.03 -0.01 0.00
C7 0.05 -0.02 -0.02
Br8 0.00 0.01 0.00
H9 -0.98 -0.94 -3.56
H10 0.01 0.02 0.08
H11 0.03 0.00 0.07
H12 0.02 0.01 -0.01
H13 0.00 -0.02 0.01
H14 -0.02 0.02 0.01

## CS(=O)(=O)CSSCO

Positions:
C1 -2.38 -0.31 0.44
S2 -0.80 -0.97 0.85
O3 -0.97 -2.19 1.57
O4 -0.03 0.10 1.44
C5 -0.08 -1.39 -0.73
S6 0.09 -0.01 -1.89
S7 2.03 0.56 -1.74
C8 2.05 1.81 -0.38
O9 2.41 1.31 0.86
H10 -2.25 0.55 -0.21
H11 -2.97 -1.09 -0.04
H12 -2.83 -0.03 1.38
H13 -0.71 -2.16 -1.17
H14 0.90 -1.81 -0.50
H15 0.88 2.38 -0.40
H16 2.82 2.52 -0.69
H17 1.64 0.83 1.21

Forces:
C1 -0.01 -0.01 0.00
S2 0.04 0.05 0.02
O3 0.00 -0.01 0.00
O4 -0.02 -0.03 -0.01
C5 -0.01 -0.03 0.00
S6 0.04 -0.01 -0.03
S7 -0.17 0.09 0.11
C8 -2.99 1.29 0.12
O9 -0.19 0.20 -0.26
H10 0.00 0.01 0.00
H11 0.00 0.00 0.00
H12 0.01 0.00 0.00
H13 0.01 0.01 0.00
H14 0.00 0.00 0.00
H15 3.44 -1.63 0.03
H16 -0.13 0.10 0.02
H17 -0.01 -0.04 0.00

## C/C=N/Cc1ccco1

Positions:
C1 2.67 -0.13 2.02
C2 2.01 -0.15 0.69
N3 0.99 -0.87 0.46
C4 0.42 -0.78 -0.88
C5 -0.92 -0.16 -0.85
C6 -2.18 -0.63 -1.05
C7 -3.06 0.48 -0.86
C8 -2.28 1.54 -0.56
O9 -0.97 1.17 -0.54
H10 2.66 0.87 2.44
H11 3.72 -0.42 1.93
H12 2.17 -0.82 2.70
H13 2.43 0.50 -0.09
H14 0.31 -1.79 -1.28
H15 1.07 -0.21 -1.56
H16 -2.43 -1.65 -1.30
H17 -4.14 0.48 -0.94
H18 -2.52 2.77 -0.29

Forces:
C1 -0.01 0.00 0.00
C2 0.03 0.02 0.03
N3 -0.02 -0.02 0.00
C4 0.01 0.01 0.00
C5 -0.05 -0.05 -0.02
C6 0.04 0.00 0.00
C7 -0.14 0.11 0.01
C8 -0.67 3.93 0.86
O9 -0.05 0.23 0.05
H10 0.00 0.00 -0.01
H11 0.00 0.00 0.00
H12 0.00 0.00 0.00
H13 0.00 0.00 -0.01
H14 0.00 0.01 0.00
H15 0.00 -0.01 0.01
H16 -0.01 0.01 0.00
H17 0.01 0.00 0.00
H18 0.86 -4.24 -0.92

## C/C(O)=C/B(O)O

Positions:
C1 -2.29 -0.06 0.29
C2 -0.87 0.23 -0.06
O3 -0.79 1.36 -0.80
C4 0.19 -0.52 0.31
B5 1.64 -0.18 -0.07
O6 2.74 -0.91 0.31
O7 1.89 0.94 -0.83
H8 -2.71 0.77 0.85
H9 -2.88 -0.19 -0.62
H10 -2.37 -1.06 0.95
H11 0.15 1.52 -1.01
H12 -0.04 -1.39 0.90
H13 2.52 -1.68 0.83
H14 2.82 1.07 -1.00

Forces:
C1 -0.18 -2.01 1.34
C2 0.04 -0.10 0.05
O3 -0.08 0.00 0.01
C4 0.03 -0.01 0.01
B5 0.00 0.01 -0.01
O6 0.00 0.01 -0.01
O7 0.03 -0.01 0.01
H8 0.00 -0.07 0.05
H9 -0.01 -0.08 0.03
H10 0.17 2.25 -1.49
H11 0.04 0.00 0.00
H12 0.00 0.01 -0.01
H13 0.00 0.00 0.00
H14 -0.03 0.00 0.00

## NC[C@@H](O)[C@H](O)C(N)=O

Positions:
N1 -1.16 1.00 -1.45
C2 -0.20 1.45 -0.42
C3 1.03 0.56 -0.42
O4 2.02 1.08 0.44
C5 0.71 -0.90 -0.06
O6 -0.10 -1.53 -1.03
C7 0.10 -0.98 1.34
N8 -0.98 -1.77 1.44
O9 0.58 -0.36 2.28
H10 -0.85 1.31 -2.37
H11 -2.07 1.40 -1.30
H12 -0.69 1.39 0.55
H13 0.13 2.48 -0.56
H14 1.46 0.54 -1.42
H15 1.75 0.82 1.34
H16 1.65 -1.44 -0.01
H17 -0.72 -0.84 -1.34
H18 -1.28 -2.28 0.63
H19 -1.34 -1.91 2.24

Forces:
N1 0.01 0.00 -0.02
C2 0.01 0.00 0.00
C3 -0.01 0.01 -0.04
O4 -0.01 -0.01 0.04
C5 -0.01 0.00 0.02
O6 -0.01 0.01 0.01
C7 0.08 0.03 -0.12
N8 3.41 1.22 -7.46
O9 -0.04 -0.04 -0.02
H10 0.00 -0.01 0.01
H11 -0.01 0.00 0.00
H12 0.00 0.00 0.00
H13 0.00 -0.01 0.00
H14 0.00 0.01 0.01
H15 0.01 0.01 -0.03
H16 0.02 -0.01 0.00
H17 0.01 0.00 0.00
H18 0.06 0.06 -0.01
H19 -3.50 -1.29 7.60

## COC(=O)/C=C/C(=O)CC(C)C

Positions:
C1 -2.25 -4.05 -3.30
O2 -1.18 -3.26 -2.77
C3 -1.57 -2.28 -1.95
O4 -2.73 -2.06 -1.67
C5 -0.41 -1.51 -1.45
C6 -0.59 -0.48 -0.63
C7 0.57 0.31 -0.10
O8 1.71 0.05 -0.43
C9 0.21 1.45 0.82
C10 1.39 2.13 1.49
C11 0.95 3.44 2.13
C12 2.04 1.21 2.52
H13 -2.78 -4.55 -2.50
H14 -1.78 -4.78 -3.96
H15 -2.94 -3.43 -3.85
H16 0.58 -1.81 -1.76
H17 -1.59 -0.20 -0.33
H18 -0.50 1.08 1.57
H19 -0.36 2.16 0.21
H20 2.13 2.35 0.71
H21 1.79 3.93 2.62
H22 0.53 4.12 1.40
H23 0.19 3.25 2.89
H24 2.82 1.66 2.95
H25 2.39 0.29 2.06
H26 1.32 0.96 3.31

Forces:
C1 0.02 0.00 -0.02
O2 0.01 -0.02 -0.02
C3 0.02 0.01 0.00
O4 -0.03 0.01 0.01
C5 0.02 0.00 0.01
C6 -0.03 0.01 0.00
C7 0.00 -0.01 0.01
O8 0.02 0.00 -0.01
C9 -0.01 0.02 0.00
C10 -0.06 -0.03 -0.02
C11 0.01 -0.04 -0.02
C12 -2.73 -1.57 -1.49
H13 -0.01 -0.01 0.01
H14 -0.01 0.01 0.01
H15 0.00 -0.01 0.00
H16 -0.02 0.00 0.00
H17 0.01 -0.01 0.00
H18 0.01 0.01 -0.01
H19 0.00 0.00 -0.01
H20 0.00 -0.01 0.01
H21 0.01 0.02 0.01
H22 0.00 0.00 0.01
H23 -0.01 0.00 0.01
H24 2.90 1.67 1.59
H25 -0.06 -0.04 -0.03
H26 -0.05 -0.03 -0.04

## COc1ccc(-c2ccncn2)cc1

Positions:
C1 4.31 0.96 0.94
O2 3.61 0.72 -0.27
C3 2.28 0.44 -0.16
C4 1.61 0.22 -1.37
C5 0.26 -0.06 -1.37
C6 -0.46 -0.14 -0.17
C7 -1.90 -0.44 -0.15
C8 -2.72 -0.30 -1.28
C9 -4.06 -0.61 -1.14
N10 -4.59 -1.01 0.02
C11 -3.74 -1.09 1.04
N12 -2.43 -0.83 1.02
C13 0.23 0.06 1.02
C14 1.59 0.35 1.04
H15 5.33 1.18 0.65
H16 3.89 1.81 1.47
H17 4.30 0.08 1.58
H18 2.17 0.28 -2.29
H19 -0.23 -0.24 -2.31
H20 -2.33 0.04 -2.22
H21 -4.73 -0.52 -1.98
H22 -4.15 -1.40 1.99
H23 -0.48 -0.04 2.23
H24 2.08 0.51 1.99

Forces:
C1 0.01 0.03 -0.01
O2 -0.02 0.00 0.01
C3 -0.03 -0.01 -0.09
C4 -0.01 -0.01 -0.01
C5 0.11 0.02 0.04
C6 -0.24 -0.04 0.35
C7 -0.05 -0.01 0.02
C8 0.03 0.01 -0.01
C9 -0.02 -0.01 0.00
N10 -0.02 0.00 0.00
C11 -0.02 0.00 -0.03
N12 -0.05 -0.02 -0.03
C13 -2.00 -0.24 3.65
C14 -0.09 0.00 0.31
H15 -0.01 -0.01 0.01
H16 0.01 -0.01 0.01
H17 0.00 -0.01 0.01
H18 0.01 0.00 0.00
H19 -0.02 -0.01 0.00
H20 0.00 0.00 0.00
H21 0.01 0.00 0.01
H22 0.00 0.00 0.01
H23 2.41 0.32 -4.22
H24 0.00 0.00 -0.04